**Calculated reaction energies (isolated molecules, 298.15 K, from a machine-learned potential, ±2 kJ/mol)**

reaction	type	reaction enthalpy (kJ/mol)	Gibbs energy of reaction (kJ/mol)
C#CC1CCC1SC + hydrogen ([H][H]) = C=CC1CCC1SC	hydrogenation of the C#C bond to C=C	-168	-131
C#CC1CCC1SC + hydrogen ([H][H]) = C#CCCCCSC	opening of the four-membered ring with hydrogen	-129	-96
C#CC1CCC1SC + hydrogen peroxide (OO) = C#CC1CCC1S(C)=O + water (O)	oxidation of the sulfur atom with hydrogen peroxide	-224	-216
C#CC1CCC1SC + chlorine (ClCl) = C#CC1CC(Cl)C1SC + hydrogen chloride (Cl)	chlorination of a saturated carbon	-128	-126
C#CC1CCC1SC + methane (C) = acetylene (C#C) + CSC1CCC1C	exchange of groups with methane	31	31
C#CC1CCC1SC + hydrogen ([H][H]) = C#CCC(CC)SC	opening of the four-membered ring with hydrogen	-134	-104
C#CC1CCC1SC + chlorine (ClCl) = C#CC1(Cl)CCC1SC + hydrogen chloride (Cl)	chlorination of a saturated carbon	-118	-115
C#CCC1CCC1SC + methane (C) = acetylene (C#C) + CCC1CCC1SC	exchange of groups with methane	31	31
C#CCC1CCC1SC + chlorine (ClCl) = C#CCC1CCC1(Cl)SC + hydrogen chloride (Cl)	chlorination of a saturated carbon	-130	-124
C#CCC1CCC1SC + hydrogen ([H][H]) = C#CCC(C)C(C)SC	opening of the four-membered ring with hydrogen	-137	-105
C#CCC1CCC1SC + hydrogen ([H][H]) = C=CCC1CCC1SC	hydrogenation of the C#C bond to C=C	-166	-129
C#CCC1CCC1SC + hydrogen ([H][H]) = C#CCCC(CC)SC	opening of the four-membered ring with hydrogen	-134	-101
C#CCC1CCC1SC + chlorine (ClCl) = C#CCC1CC(Cl)C1SC + hydrogen chloride (Cl)	chlorination of a saturated carbon	-132	-129
C#CCC1CCC1SC + methane (C) = propyne (C#CC) + CSC1CCC1C	exchange of groups with methane	11	6
C#CCC1CCC1SC + hydrogen peroxide (OO) = C#CCC1CCC1S(C)=O + water (O)	oxidation of the sulfur atom with hydrogen peroxide	-225	-217
cyclobutane (C1CCC1) + hydrogen ([H][H]) = butane (CCCC)	opening of the four-membered ring with hydrogen	-153	-126
cyclobutane (C1CCC1) + chlorine (ClCl) = chlorocyclobutane (ClC1CCC1) + hydrogen chloride (Cl)	chlorination of a saturated carbon	-136	-138